**Conformers, calculated (gas phase, atoms numbered as in the SMILES, hydrogens last, from a machine-learned potential, ±0.004 eV)**

CC[C@@](C)(CSC)[C@@]1(O)CCC[C@@](Br)(C(C)C)OC1

| conformer | shape | ΔE (eV) |
| --- | --- | --- |
| 1 | C1-C2-C3-C4 -178°; C2-C3-C5-S6 -59°; C3-C5-S6-C7 -97°; C2-C3-C8-O9 -77°; C3-C8-O9-H33 -155°; hydrogen bond O9-H···O18 2.02 Å | 0.000 |
| 2 | C1-C2-C3-C4 68°; C2-C3-C5-S6 -56°; C3-C5-S6-C7 96°; C2-C3-C8-O9 -166°; C3-C8-O9-H33 -155°; hydrogen bond O9-H···O18 2.00 Å | 0.064 |
| 3 | C1-C2-C3-C4 65°; C2-C3-C5-S6 -53°; C3-C5-S6-C7 95°; C2-C3-C8-O9 -169°; C3-C8-O9-H33 68° | 0.076 |
| 4 | C1-C2-C3-C4 -63°; C2-C3-C5-S6 55°; C3-C5-S6-C7 -175°; C2-C3-C8-O9 61°; C3-C8-O9-H33 -150°; hydrogen bond O9-H···O18 2.00 Å | 0.082 |
| 5 | C1-C2-C3-C4 -56°; C2-C3-C5-S6 60°; C3-C5-S6-C7 -171°; C2-C3-C8-O9 73°; C3-C8-O9-H33 -61° | 0.101 |

CC[C@@](C)(CSC)c1sc([P@@](C)CNN)nc1SCF

| conformer | shape | ΔE (eV) |
| --- | --- | --- |
| 1 | C1-C2-C3-C4 63°; C2-C3-C5-S6 174°; C3-C5-S6-C7 -179°; C2-C3-C8-S9 116°; S9-C10-P11-C12 127°; hydrogen bond N14-H···N16 2.19 Å | 0.000 |
| 2 | C1-C2-C3-C4 178°; C2-C3-C5-S6 -58°; C3-C5-S6-C7 -98°; C2-C3-C8-S9 -124°; S9-C10-P11-C12 134°; hydrogen bond N14-H···N16 2.22 Å | 0.039 |
| 3 | C1-C2-C3-C4 53°; C2-C3-C5-S6 60°; C3-C5-S6-C7 91°; C2-C3-C8-S9 -17°; S9-C10-P11-C12 -130° | 0.077 |
| 4 | C1-C2-C3-C4 178°; C2-C3-C5-S6 -58°; C3-C5-S6-C7 -99°; C2-C3-C8-S9 -126°; S9-C10-P11-C12 71° | 0.083 |
| 5 | C1-C2-C3-C4 178°; C2-C3-C5-S6 -59°; C3-C5-S6-C7 -100°; C2-C3-C8-S9 -117°; S9-C10-P11-C12 161° | 0.111 |